Computed vibrations of CC(C)(C)[C@@H]1C[C@H](Cl)CCC1=O, C10H17ClO (gas phase, harmonic)

Frequencies (harmonic, cm-1): 49, 89, 114, 145, 197, 213, 234, 257, 260, 286, 301, 316, 332, 376, 402, 427, 438, 469, 507, 596, 704, 750, 776, 814, 871, 908, 920, 950, 954, 963, 995, 1005, 1033, 1054, 1076, 1090, 1115, 1140, 1166, 1217, 1229, 1260, 1269, 1284, 1294, 1315, 1331, 1347, 1369, 1388, 1392, 1400, 1403, 1430, 1480, 1486, 1493, 1496, 1503, 1510, 1513, 1520, 1533, 1772, 2980, 3026, 3028, 3036, 3037, 3050, 3052, 3074, 3094, 3100, 3102, 3110, 3112, 3126, 3127, 3142, 3146
Zero-point energy: 159.9 kcal/mol
Entropy at 298.15 K (vibrations below 60 cm^-1 counted as 60): 461.9 J/(mol K)
Rotational constants (GHz): 1.251, 0.531, 0.422